Effects of one substituent (computed, isolated molecules, 298.15 K, ±2 kJ/mol)

Bond dissociation enthalpy:

| substituent | molecule | product | bond dissociation enthalpy (kJ/mol) |
| --- | --- | --- | --- |
| fluoro | CC(C)(CF)C(=O)O | C[C](C)C(=O)O + [CH2]F | 340 |
| methoxycarbonyl | COC(=O)CC(C)(C)C(=O)O | [CH2]C(=O)OC + C[C](C)C(=O)O | 318 |
| acetoxy | CC(=O)OCC(C)(C)C(=O)O | [CH2]OC(C)=O + C[C](C)C(=O)O | 330 |
| phenyl | CC(C)(Cc1ccccc1)C(=O)O | C[C](C)C(=O)O + [CH2]c1ccccc1 | 282 |
| formyl | CC(C)(CC=O)C(=O)O | C[C](C)C(=O)O + [CH2]C=O | 303 |
| methylsulfonyl | CC(C)(CS(C)(=O)=O)C(=O)O | C[C](C)C(=O)O + [CH2]S(C)(=O)=O | 341 |
| cyclopropyl | CC(C)(CC1CC1)C(=O)O | C[C](C)C(=O)O + [CH2]C1CC1 | 321 |
| H | CC(C)(C)C(=O)O | [CH3] + C[C](C)C(=O)O | 334 |
| chloro | CC(C)(CCl)C(=O)O | C[C](C)C(=O)O + [CH2]Cl | 326 |
| dimethylamino | CN(C)CC(C)(C)C(=O)O | [CH2]N(C)C + C[C](C)C(=O)O | 299 |
| trifluoromethyl | CC(C)(CC(F)(F)F)C(=O)O | C[C](C)C(=O)O + [CH2]C(F)(F)F | 336 |
| methoxy | COCC(C)(C)C(=O)O | [CH2]OC + C[C](C)C(=O)O | 321 |
| vinyl | C=CCC(C)(C)C(=O)O | [CH2]C=C + C[C](C)C(=O)O | 271 |
| tert-butyl | CC(C)(C)CC(C)(C)C(=O)O | [CH2]C(C)(C)C + C[C](C)C(=O)O | 316 |
| isopropyl | CC(C)CC(C)(C)C(=O)O | [CH2]C(C)C + C[C](C)C(=O)O | 327 |
| aminomethyl | CC(C)(CCN)C(=O)O | C[C](C)C(=O)O + [CH2]CN | 335 |
| mercapto | CC(C)(CS)C(=O)O | C[C](C)C(=O)O + [CH2]S | 309 |
| methylthio | CSCC(C)(C)C(=O)O | [CH2]SC + C[C](C)C(=O)O | 297 |
| acetyl | CC(=O)CC(C)(C)C(=O)O | [CH2]C(C)=O + C[C](C)C(=O)O | 310 |
| nitro | CC(C)(C[N+](=O)[O-])C(=O)O | C[C](C)C(=O)O + [CH2][N+](=O)[O-] | 332 |
| ethyl | CCCC(C)(C)C(=O)O | [CH2]CC + C[C](C)C(=O)O | 330 |
| bromo | CC(C)(CBr)C(=O)O | C[C](C)C(=O)O + [CH2]Br | 331 |
| cyano | CC(C)(CC#N)C(=O)O | C[C](C)C(=O)O + [CH2]C#N | 307 |
| carbamoyl | CC(C)(CC(N)=O)C(=O)O | C[C](C)C(=O)O + [CH2]C(N)=O | 324 |
| ethynyl | C#CCC(C)(C)C(=O)O | C#C[CH2] + C[C](C)C(=O)O | 288 |
| benzyl | CC(C)(CCc1ccccc1)C(=O)O | C[C](C)C(=O)O + [CH2]Cc1ccccc1 | 334 |
| carboxy | CC(C)(CC(=O)O)C(=O)O | C[C](C)C(=O)O + [CH2]C(=O)O | 317 |
| amino | CC(C)(CN)C(=O)O | C[C](C)C(=O)O + [CH2]N | 309 |
| hydroxy | CC(C)(CO)C(=O)O | C[C](C)C(=O)O + [CH2]O | 329 |
| hydroxymethyl | CC(C)(CCO)C(=O)O | C[C](C)C(=O)O + [CH2]CO | 335 |
| methyl | CCC(C)(C)C(=O)O | [CH2]C + C[C](C)C(=O)O | 329 |
| acetamido | CC(=O)NCC(C)(C)C(=O)O | [CH2]NC(C)=O + C[C](C)C(=O)O | 317 |

Proton affinity:

| substituent | molecule | product | proton affinity (kJ/mol) |
| --- | --- | --- | --- |
| methoxycarbonyl | COC(=O)c1cc(-c2ccccc2)[nH]n1 | COC(=O)c1cc(-c2ccccc2)[nH][nH+]1 | 920 |
| aminomethyl | NCc1cc(-c2ccccc2)[nH]n1 | NCc1cc(-c2ccccc2)[nH][nH+]1 | 960 |
| trifluoromethyl | FC(F)(F)c1cc(-c2ccccc2)[nH]n1 | FC(F)(F)c1cc(-c2ccccc2)[nH][nH+]1 | 876 |
| acetoxy | CC(=O)Oc1cc(-c2ccccc2)[nH]n1 | CC(=O)Oc1cc(-c2ccccc2)[nH][nH+]1 | 938 |
| hydroxymethyl | OCc1cc(-c2ccccc2)[nH]n1 | OCc1cc(-c2ccccc2)[nH][nH+]1 | 944 |
| cyano | N#Cc1cc(-c2ccccc2)[nH]n1 | N#Cc1cc(-c2ccccc2)[nH][nH+]1 | 862 |
| ethyl | CCc1cc(-c2ccccc2)[nH]n1 | CCc1cc(-c2ccccc2)[nH][nH+]1 | 941 |
| dimethylamino | CN(C)c1cc(-c2ccccc2)[nH]n1 | CN(C)c1cc(-c2ccccc2)[nH][nH+]1 | 968 |
| isopropyl | CC(C)c1cc(-c2ccccc2)[nH]n1 | CC(C)c1cc(-c2ccccc2)[nH][nH+]1 | 944 |
| methoxy | COc1cc(-c2ccccc2)[nH]n1 | COc1cc(-c2ccccc2)[nH][nH+]1 | 935 |
| acetamido | CC(=O)Nc1cc(-c2ccccc2)[nH]n1 | CC(=O)Nc1cc(-c2ccccc2)[nH][nH+]1 | 952 |
| fluoro | Fc1cc(-c2ccccc2)[nH]n1 | Fc1cc(-c2ccccc2)[nH][nH+]1 | 888 |
| methylthio | CSc1cc(-c2ccccc2)[nH]n1 | CSc1cc(-c2ccccc2)[nH][nH+]1 | 929 |
| methylsulfonyl | CS(=O)(=O)c1cc(-c2ccccc2)[nH]n1 | CS(=O)(=O)c1cc(-c2ccccc2)[nH][nH+]1 | 889 |
| benzyl | c1ccc(Cc2cc(-c3ccccc3)[nH]n2)cc1 | c1ccc(Cc2cc(-c3ccccc3)[nH][nH+]2)cc1 | 954 |
| H | c1ccc(-c2ccn[nH]2)cc1 | c1ccc(-c2cc[nH+][nH]2)cc1 | 920 |
| amino | Nc1cc(-c2ccccc2)[nH]n1 | Nc1cc(-c2ccccc2)[nH][nH+]1 | 947 |
| ethynyl | C#Cc1cc(-c2ccccc2)[nH]n1 | C#Cc1cc(-c2ccccc2)[nH][nH+]1 | 917 |
| tert-butyl | CC(C)(C)c1cc(-c2ccccc2)[nH]n1 | CC(C)(C)c1cc(-c2ccccc2)[nH][nH+]1 | 949 |
| formyl | O=Cc1cc(-c2ccccc2)[nH]n1 | O=Cc1cc(-c2ccccc2)[nH][nH+]1 | 893 |
| bromo | Brc1cc(-c2ccccc2)[nH]n1 | Brc1cc(-c2ccccc2)[nH][nH+]1 | 903 |
| nitro | O=[N+]([O-])c1cc(-c2ccccc2)[nH]n1 | O=[N+]([O-])c1cc(-c2ccccc2)[nH][nH+]1 | 860 |
| carboxy | O=C(O)c1cc(-c2ccccc2)[nH]n1 | O=C(O)c1cc(-c2ccccc2)[nH][nH+]1 | 902 |
| hydroxy | Oc1cc(-c2ccccc2)[nH]n1 | Oc1cc(-c2ccccc2)[nH][nH+]1 | 919 |
| vinyl | C=Cc1cc(-c2ccccc2)[nH]n1 | C=Cc1cc(-c2ccccc2)[nH][nH+]1 | 931 |
| cyclopropyl | c1ccc(-c2cc(C3CC3)n[nH]2)cc1 | c1ccc(-c2cc(C3CC3)[nH+][nH]2)cc1 | 946 |
| acetyl | CC(=O)c1cc(-c2ccccc2)[nH]n1 | CC(=O)c1cc(-c2ccccc2)[nH][nH+]1 | 910 |
| carbamoyl | NC(=O)c1cc(-c2ccccc2)[nH]n1 | NC(=O)c1cc(-c2ccccc2)[nH][nH+]1 | 906 |
| mercapto | Sc1cc(-c2ccccc2)[nH]n1 | Sc1cc(-c2ccccc2)[nH][nH+]1 | 917 |
| chloro | Clc1cc(-c2ccccc2)[nH]n1 | Clc1cc(-c2ccccc2)[nH][nH+]1 | 899 |

| substituent | molecule | product | proton affinity (kJ/mol) |
| --- | --- | --- | --- |
| formyl | O=Cc1ncccc1Cl | O=Cc1[nH+]cccc1Cl | 907 |
| methylsulfonyl | CS(=O)(=O)c1ncccc1Cl | CS(=O)(=O)c1[nH+]cccc1Cl | 896 |
| dimethoxyphosphoryloxy | COP(=O)(OC)Oc1ncccc1Cl | COP(=O)(OC)Oc1[nH+]cccc1Cl | 944 |
| H | 3-chloropyridine (Clc1cccnc1) | Clc1ccc[nH+]c1 | 907 |
| mercapto | Sc1ncccc1Cl | Sc1[nH+]cccc1Cl | 904 |
| methyl | Cc1ncccc1Cl | Cc1[nH+]cccc1Cl | 926 |
| aminomethyl | NCc1ncccc1Cl | NCc1[nH+]cccc1Cl | 963 |
| carboxy | O=C(O)c1ncccc1Cl | O=C(O)c1[nH+]cccc1Cl | 902 |
| ethynyl | C#Cc1ncccc1Cl | C#Cc1[nH+]cccc1Cl | 914 |
| trifluoromethyl | FC(F)(F)c1ncccc1Cl | FC(F)(F)c1[nH+]cccc1Cl | 876 |
| nitroamino | O=[N+]([O-])Nc1ncccc1Cl | O=[N+]([O-])Nc1[nH+]cccc1Cl | 899 |
| bromo | Clc1cccnc1Br | Clc1ccc[nH+]c1Br | 891 |
| sulfooxy | O=S(=O)(O)Oc1ncccc1Cl | O=S(=O)(O)Oc1[nH+]cccc1Cl | 860 |
| phosphonooxy | O=P(O)(O)Oc1ncccc1Cl | O=P(O)(O)Oc1[nH+]cccc1Cl | 911 |
| hydroxymethyl | OCc1ncccc1Cl | OCc1[nH+]cccc1Cl | 934 |